# Electron affinities of radicals (calculated, isolated molecules, 298.15 K, ±2 kJ/mol)

{"radical": "COC(=O)[C]1CCC(C(=O)OC)CC1", "anion": "COC(=O)[C-]1CCC(C(=O)OC)CC1", "electron_affinity_kj_per_mol": 154.9}
{"radical": "COC(=O)C1CC[C](C(C)=O)CC1", "anion": "COC(=O)C1CC[C-](C(C)=O)CC1", "electron_affinity_kj_per_mol": 159.7}
{"radical": "COC(=O)[C]1CCC(C(C)=O)CC1", "anion": "COC(=O)[C-]1CCC(C(C)=O)CC1", "electron_affinity_kj_per_mol": 161.9}
{"radical": "COC(=O)[C]1CCC(C(F)(F)F)CC1", "anion": "COC(=O)[C-]1CCC(C(F)(F)F)CC1", "electron_affinity_kj_per_mol": 169.2}
{"radical": "COC(=O)[C]1CCC(Br)CC1", "anion": "COC(=O)[C-]1CCC(Br)CC1", "electron_affinity_kj_per_mol": 171.0}
{"radical": "[CH2]C(=O)C1CCC(C(=O)OC)CC1", "anion": "[CH2-]C(=O)C1CCC(C(=O)OC)CC1", "electron_affinity_kj_per_mol": 194.9}
{"radical": "CN(C)C1CCC([S])CC1", "anion": "CN(C)C1CCC([S-])CC1", "electron_affinity_kj_per_mol": 211.5}